## Reaction enthalpies from bond strengths (calculated, isolated molecules, 298.15 K, bond dissociation enthalpies in kcal/mol, machine-learned potential, ±0.6 kcal/mol)

CC(=O)NC1CC(C(N)=O)C(=O)O1 + chlorine, ClCl → hydrogen chloride, Cl + CC(=O)NC1CC(Cl)(C(N)=O)C(=O)O1
Broken: H-C in CC(=O)NC1CC(C(N)=O)C(=O)O1 92.1, Cl-Cl in chlorine, ClCl 57.8
Formed: H-Cl in hydrogen chloride, Cl 103.0, C-Cl in CC(=O)NC1CC(Cl)(C(N)=O)C(=O)O1 67.9
ΔH = 149.9 - 170.9 = -21.0 kcal/mol

COC(=O)c1ccccc1C(=O)O + hydrogen, [H][H] → O=Cc1ccccc1C(=O)O + methanol, CO
Broken: C-O in COC(=O)c1ccccc1C(=O)O 97.7, H-H in hydrogen, [H][H] 104.1
Formed: C-H in O=Cc1ccccc1C(=O)O 89.7, O-H in methanol, CO 104.7
ΔH = 201.8 - 194.4 = 7.4 kcal/mol

CN(CC#N)C(=O)CC=O + chlorine, ClCl → O=CCl + CN(CC#N)C(=O)CCl
Broken: C-C in CN(CC#N)C(=O)CC=O 78.9, Cl-Cl in chlorine, ClCl 57.8
Formed: C-Cl in O=CCl 82.9, C-Cl in CN(CC#N)C(=O)CCl 77.8
ΔH = 136.7 - 160.7 = -24.0 kcal/mol

C=CC1CCC(=O)C(CC)C1 + methane, C → C=CC1CCC(=O)C(C(C)C)C1 + hydrogen, [H][H]
Broken: C-H in C=CC1CCC(=O)C(CC)C1 99.2, C-H in methane, C 104.7
Formed: C-C in C=CC1CCC(=O)C(C(C)C)C1 87.7, H-H in hydrogen, [H][H] 104.1
ΔH = 203.9 - 191.8 = 12.1 kcal/mol